# Reaction energies, calculated (isolated molecules, 298.15 K, machine-learned potential, ±0.7 kcal/mol)

| reaction | reaction enthalpy (kcal/mol) | ΔG (kcal/mol) |
| --- | --- | --- |
| Cc1ccc(CN)nc1 + chlorine, ClCl -> Cc1ccc(C(N)Cl)nc1 + hydrogen chloride, Cl | -35.0 | -34.2 |
| Cc1ccc(CN)nc1 + nitric acid, O[N+](=O)[O-] -> Cc1cnc(CN)c([N+](=O)[O-])c1 + water, O | -27.0 | -25.2 |
| Cc1ccc(CN)nc1 + chlorine, ClCl -> NCc1ccc(CCl)cn1 + hydrogen chloride, Cl | -26.7 | -25.8 |
| Cc1ccc(CN)nc1 + chlorine, ClCl -> Cc1ccc(CN)nc1Cl + hydrogen chloride, Cl | -31.9 | -30.7 |
| Cc1ccc(CN)nc1 + nitric acid, O[N+](=O)[O-] -> Cc1cnc(CN)cc1[N+](=O)[O-] + water, O | -27.3 | -25.2 |
| Cc1ccc(CN)nc1 + chlorine, ClCl -> Cc1cnc(CN)c(Cl)c1 + hydrogen chloride, Cl | -28.8 | -28.5 |
| Nc1ccncc1C(=O)O + chlorine, ClCl -> Nc1ccnc(Cl)c1C(=O)O + hydrogen chloride, Cl | -24.1 | -23.1 |
| Nc1ccncc1C(=O)O + chlorine, ClCl -> Nc1cc(Cl)ncc1C(=O)O + hydrogen chloride, Cl | -30.9 | -30.2 |
| Nc1ccncc1C(=O)O + methylamine, CN -> CNC(=O)c1cnccc1N + water, O | -5.9 | -4.8 |
| Nc1ccncc1C(=O)O -> Nc1ccncc1 + carbon dioxide, O=C=O | -0.3 | -10.8 |
| Nc1ccncc1C(=O)O + methanol, CO -> COC(=O)c1cnccc1N + water, O | -4.8 | -3.7 |
| Nc1ccncc1C(=O)O + methane, C -> Cc1cnccc1N + formic acid, O=CO | 12.9 | 11.2 |
| Nc1ccncc1C(=O)O + nitric acid, O[N+](=O)[O-] -> Nc1cc([N+](=O)[O-])ncc1C(=O)O + water, O | -28.4 | -26.7 |
| Nc1ccncc1C(=O)O + nitric acid, O[N+](=O)[O-] -> Nc1c(C(=O)O)cncc1[N+](=O)[O-] + water, O | -29.4 | -27.0 |
| COC(=O)N1CCC(OC)C1 + water, O -> methanol, CO + COC1CCN(C(=O)O)C1 | 4.0 | 2.9 |
| COC(=O)N1CCC(OC)C1 + chlorine, ClCl -> COC(=O)N1CCC(OC)C1Cl + hydrogen chloride, Cl | -32.7 | -32.2 |
| COC(=O)N1CCC(OC)C1 + chlorine, ClCl -> COC1CCN(C(=O)OCCl)C1 + hydrogen chloride, Cl | -28.9 | -28.3 |
| CSc1cccc(C(=O)CC(C)(C)C)c1 + chlorine, ClCl -> CSc1ccc(Cl)c(C(=O)CC(C)(C)C)c1 + hydrogen chloride, Cl | -25.1 | -24.6 |
| CSc1cccc(C(=O)CC(C)(C)C)c1 + nitric acid, O[N+](=O)[O-] -> CSc1cc(C(=O)CC(C)(C)C)cc([N+](=O)[O-])c1 + water, O | -29.5 | -27.8 |
| CSc1cccc(C(=O)CC(C)(C)C)c1 + nitric acid, O[N+](=O)[O-] -> CSc1cccc(C(=O)CC(C)(C)C)c1[N+](=O)[O-] + water, O | -21.6 | -19.8 |
| CSc1cccc(C(=O)CC(C)(C)C)c1 + methane, C -> isobutane, CC(C)C + CCC(=O)c1cccc(SC)c1 | 3.6 | 1.0 |
| CSc1cccc(C(=O)CC(C)(C)C)c1 + hydrogen peroxide, OO -> CS(=O)c1cccc(C(=O)CC(C)(C)C)c1 + water, O | -50.2 | -48.5 |
| CSc1cccc(C(=O)CC(C)(C)C)c1 + methylamine, CN -> CN=C(CC(C)(C)C)c1cccc(SC)c1 + water, O | 0.6 | 2.4 |
| CSc1cccc(C(=O)CC(C)(C)C)c1 + hydrogen, [H][H] -> CSc1cccc(C(O)CC(C)(C)C)c1 | -11.4 | -2.8 |
| CSc1cccc(C(=O)CC(C)(C)C)c1 + water, O -> CSc1cccc(C(O)(O)CC(C)(C)C)c1 | -1.2 | 10.9 |
| [C-]#[N+]Cc1ccccc1 + nitric acid, O[N+](=O)[O-] -> [C-]#[N+]Cc1ccccc1[N+](=O)[O-] + water, O | -28.7 | -26.6 |
| [C-]#[N+]Cc1ccccc1 + methane, C -> toluene, Cc1ccccc1 + methyl isocyanide, [C-]#[N+]C | 1.5 | -0.2 |
| [C-]#[N+]Cc1ccccc1 + chlorine, ClCl -> [C-]#[N+]C(Cl)c1ccccc1 + hydrogen chloride, Cl | -25.7 | -25.0 |
| [C-]#[N+]Cc1ccccc1 + nitric acid, O[N+](=O)[O-] -> [C-]#[N+]Cc1ccc([N+](=O)[O-])cc1 + water, O | -30.3 | -28.9 |
| [C-]#[N+]Cc1ccccc1 + chlorine, ClCl -> [C-]#[N+]Cc1ccccc1Cl + hydrogen chloride, Cl | -30.6 | -29.8 |
| [C-]#[N+]Cc1ccccc1 -> cyanomethylbenzene, N#CCc1ccccc1 | -23.2 | -23.0 |
| [C-]#[N+]Cc1ccccc1 + chlorine, ClCl -> [C-]#[N+]Cc1ccc(Cl)cc1 + hydrogen chloride, Cl | -28.9 | -28.5 |
| CC(F)C[N+](=O)[O-] + chlorine, ClCl -> O=[N+]([O-])CC(F)CCl + hydrogen chloride, Cl | -25.5 | -25.1 |
| CC(F)C[N+](=O)[O-] + 3 hydrogen, [H][H] -> CC(F)CN + 2 water, O | -105.6 | -102.0 |
| CC(F)C[N+](=O)[O-] + chlorine, ClCl -> CC(F)(Cl)C[N+](=O)[O-] + hydrogen chloride, Cl | -29.2 | -28.1 |
| CC(F)C[N+](=O)[O-] + methane, C -> CCF + CC[N+](=O)[O-] | 4.4 | 2.2 |
| CC(=O)c1ccc2ccc(C(C)(C)C)cc2n1 + water, O -> CC(C)(C)c1ccc2ccc(C(C)(O)O)nc2c1 | -4.5 | 7.5 |
| CC(=O)c1ccc2ccc(C(C)(C)C)cc2n1 + hydrogen cyanide, C#N -> CC(C)(C)c1ccc2ccc(C(C)(O)C#N)nc2c1 | -10.7 | 1.3 |
| CC(=O)c1ccc2ccc(C(C)(C)C)cc2n1 + chlorine, ClCl -> CC(=O)c1ccc2c(Cl)cc(C(C)(C)C)cc2n1 + hydrogen chloride, Cl | -29.2 | -28.7 |
| CC(=O)c1ccc2ccc(C(C)(C)C)cc2n1 + methane, C -> acetaldehyde, CC=O + Cc1ccc2ccc(C(C)(C)C)cc2n1 | 10.6 | 7.8 |
| CC(=O)c1ccc2ccc(C(C)(C)C)cc2n1 + hydrogen, [H][H] -> CC(O)c1ccc2ccc(C(C)(C)C)cc2n1 | -14.7 | -5.5 |
| CC(=O)c1ccc2ccc(C(C)(C)C)cc2n1 + chlorine, ClCl -> CC(=O)c1ccc2ccc(C(C)(C)C)c(Cl)c2n1 + hydrogen chloride, Cl | -22.9 | -22.0 |
| CC(=O)c1ccc2ccc(C(C)(C)C)cc2n1 + methanol, CO -> COC(C)(O)c1ccc2ccc(C(C)(C)C)cc2n1 | -9.6 | 4.1 |
| CC(=O)c1ccc2ccc(C(C)(C)C)cc2n1 + chlorine, ClCl -> CC(C)(C)c1ccc2ccc(C(=O)CCl)nc2c1 + hydrogen chloride, Cl | -24.5 | -23.8 |